Calculated reaction enthalpies from bond strengths (gas phase, 298.15 K, bond dissociation enthalpies in kJ/mol, from a machine-learned potential, ±2 kJ/mol)

C=CN1CCC(Cc2ccccc2)C1 + N -> C=CN + c1ccc(CC2CCNC2)cc1; broken C-N in C=CN1CCC(Cc2ccccc2)C1 397.8, N-H in N 448.6; formed C-N in C=CN 427.3, N-H in c1ccc(CC2CCNC2)cc1 383.2; ΔH 846.4 - 810.5 = 35.9 kJ/mol

CSN1CCOC(C(C)=O)C1 + O -> CSN1CCOC(O)C1 + CC=O; broken C-C in CSN1CCOC(C(C)=O)C1 340.0, O-H in O 496.4; formed C-O in CSN1CCOC(O)C1 419.7, C-H in CC=O 372.9; ΔH 836.4 - 792.6 = 43.8 kJ/mol

O=C(O)N1CCC(Br)CC1 + O -> OO + O=CN1CCC(Br)CC1; broken O-C in O=C(O)N1CCC(Br)CC1 451.1, O-H in O 496.4; formed O-O in OO 209.5, C-H in O=CN1CCC(Br)CC1 394.4; ΔH 947.5 - 603.9 = 343.6 kJ/mol

CC(=O)OC(C)c1ccc(N)cc1 + N -> CC(=O)OC(CN)c1ccc(N)cc1 + [H][H]; broken C-H in CC(=O)OC(C)c1ccc(N)cc1 429.9, N-H in N 448.6; formed C-N in CC(=O)OC(CN)c1ccc(N)cc1 366.4, H-H in [H][H] 435.4; ΔH 878.5 - 801.8 = 76.7 kJ/mol

COc1ccc(CCCC(=O)O)cc1 + O -> COc1ccc(CCO)cc1 + CC(=O)O; broken C-C in COc1ccc(CCCC(=O)O)cc1 365.2, O-H in O 496.4; formed C-O in COc1ccc(CCO)cc1 401.3, C-H in CC(=O)O 412.6; ΔH 861.6 - 813.9 = 47.7 kJ/mol

O=C(F)CCC(=O)c1ccc([N+](=O)[O-])cc1 + [H][H] -> O=Cc1ccc([N+](=O)[O-])cc1 + CCC(=O)F; broken C-C in O=C(F)CCC(=O)c1ccc([N+](=O)[O-])cc1 359.2, H-H in [H][H] 435.4; formed C-H in O=Cc1ccc([N+](=O)[O-])cc1 382.6, C-H in CCC(=O)F 427.8; ΔH 794.6 - 810.4 = -15.8 kJ/mol